Enthalpies of homolysis, calculated (gas phase, 298.15 K, machine-learned potential, ±0.5 kcal/mol)

C#CC1CC(Br)CC1C(F)(F)F:

bond	radicals formed	enthalpy of homolysis (kcal/mol)
C-Br	C#CC1C[CH]CC1C(F)(F)F + [Br]	68.3
C-H	C#C[C]1CC(Br)CC1C(F)(F)F + [H]	85.6
C-H	C#CC1CC(Br)[CH]C1C(F)(F)F + [H]	95.2
C-H	C#CC1C[C](Br)CC1C(F)(F)F + [H]	96.4
C-H	C#CC1[CH]C(Br)CC1C(F)(F)F + [H]	97.2
C-C	C#CC1[CH]CC(Br)C1 + F[C](F)F	97.4
C-H	C#CC1CC(Br)C[C]1C(F)(F)F + [H]	99.5
C-C	[C]#C + FC(F)(F)C1[CH]CC(Br)C1	120.7
C-F	C#CC1CC(Br)CC1[C](F)F + [F]	127.6
C-H	[C]#CC1CC(Br)CC1C(F)(F)F + [H]	133.6

OB(O)C(O)S:

bond	radicals formed	enthalpy of homolysis (kcal/mol)
C-S	O[CH]B(O)O + [SH]	63.1
C-O	OB(O)[CH]S + [OH]	80.7
C-H	OB(O)[C](O)S + [H]	84.3
S-H	OB(O)C(O)[S] + [H]	85.5
C-B	O[B]O + O[CH]S	96.7
O-H	[O]C(S)B(O)O + [H]	102.2
O-H	[O]B(O)C(O)S + [H]	114.1
B-O	[OH] + O[B]C(O)S	153.7